**Boat cut from lithium fluoride, Li15F15, heated, 1.5 ps at each temperature, computed**

temperature (K): 300, 700, 1100, 1600, 2200
bonds left from before heating: 87%, 87%, 62%, 49%, 21%
pieces: 1, 1, 1, 1, 1
outcome: bends but holds, bends but holds, loses its order and draws into a ball, loses its order, loses its order and draws into a ball

---

**Bracelet cut from potassium bromide, K22Br22**

Root-mean-square spreads of the atoms along three axes (Å): as cut 7.1 × 5.7 × 1.6, relaxed 4.5 × 3.5 × 2.0

Energy released: 22.9 eV, ±2%

---

**Cactus cut from magnesium oxide, Mg14O14, heated, 1.5 ps at each temperature**

| temperature (K) | bonds left from before heating | pieces | outcome |
| --- | --- | --- | --- |
| 300 | 98% | 1 | bends but holds |
| 700 | 88% | 1 | bends but holds |
| 1100 | 90% | 1 | bends but holds |
| 1600 | 76% | 1 | rearranges |
| 2200 | 64% | 1 | loses its order |